# Tautomers (computed, isolated molecules, 298.15 K, from a machine-learned potential, ±0.018 eV)

tautomer A	tautomer B	ΔH (A to B) (eV)	ΔG (A to B) (eV)
C#CCC(=S)CCOC	C#CCC(S)=CCOC	0.048	0.039
C#CCC(=S)CCOC	C#CC=C(S)CCOC	-0.186	-0.191
C#CCC(=S)CS	C#CC=C(S)CS	-0.163	-0.166
C#CCC(=S)CS	C#CCC(S)C=S	0.110	0.112
C#CCC(=S)CS	C#CCC(S)=CS	-0.057	-0.057
C#CCC(=S)CS(C)=O	C#CCC(S)=CS(C)=O	0.045	0.041
C#CCC(=S)CS(C)=O	C#CC=C(S)CS(C)=O	-0.183	-0.180
C#CCC(=S)[Si](C)(C)C	C#CC=C(S)[Si](C)(C)C	-0.344	-0.340